Bonds broken and formed (computed, isolated molecules, 298.15 K, bond dissociation enthalpies in kJ/mol, ±2 kJ/mol):

OCc1cccc(Br)n1 + CCl -> CBr + OCc1cccc(Cl)n1; broken Br-C in OCc1cccc(Br)n1 327.3, C-Cl in CCl 349.7; formed Br-C in CBr 293.5, C-Cl in OCc1cccc(Cl)n1 391.3; ΔH 677.0 - 684.8 = -7.8 kJ/mol

CCCC(N)CCO + Cl -> NC(CCO)CCCl + C; broken C-C in CCCC(N)CCO 364.7, Cl-H in Cl 431.1; formed C-Cl in NC(CCO)CCCl 348.1, C-H in C 438.0; ΔH 795.8 - 786.1 = 9.7 kJ/mol